## Bond dissociation enthalpies, computed (isolated molecules, 298.15 K, from a machine-learned potential, ±2 kJ/mol)

### COCc1ccncc1

| bond | radicals formed | bond dissociation enthalpy (kJ/mol) |
| --- | --- | --- |
| C-H | COCc1[c]cncc1 + [H] | 472.6 |
| C-H | COCc1c[c]ncc1 + [H] | 448.8 |
| C-C | [CH2]OC + [c]1ccncc1 | 412.3 |
| C-H | [CH2]OCc1ccncc1 + [H] | 404.8 |
| C-O | [CH3] + [O]Cc1ccncc1 | 350.8 |
| C-H | CO[CH]c1ccncc1 + [H] | 346.4 |
| C-O | C[O] + [CH2]c1ccncc1 | 307.4 |

### COc1cc(N)n[nH]1

| bond | radicals formed | bond dissociation enthalpy (kJ/mol) |
| --- | --- | --- |
| C-H | COc1[c]c(N)n[nH]1 + [H] | 505.8 |
| C-N | COc1c[c]n[nH]1 + [NH2] | 454.4 |
| C-O | C[O] + Nc1c[c][nH]n1 | 448.3 |
| C-H | [CH2]Oc1cc(N)n[nH]1 + [H] | 413.6 |
| N-H | COc1cc([NH])n[nH]1 + [H] | 373.5 |
| N-H | COC1=CC(N)=N[N]1 + [H] | 364.0 |
| C-O | [CH3] + Nc1cc([O])[nH]n1 | 219.2 |

### Clc1ccc(C(Cl)CCBr)cc1

| bond | radicals formed | bond dissociation enthalpy (kJ/mol) |
| --- | --- | --- |
| C-H | Clc1[c]cc(C(Cl)CCBr)cc1 + [H] | 480.0 |
| C-H | Clc1c[c]c(C(Cl)CCBr)cc1 + [H] | 474.8 |
| C-C | Clc1cc[c]cc1 + Cl[CH]CCBr | 425.1 |
| C-H | Clc1ccc(C(Cl)C[CH]Br)cc1 + [H] | 414.5 |
| C-H | Clc1ccc(C(Cl)[CH]CBr)cc1 + [H] | 408.7 |
| C-Cl | [Cl] + ClC(CCBr)c1cc[c]cc1 | 405.9 |
| C-C | [CH2]C(Cl)c1ccc(Cl)cc1 + [CH2]Br | 379.4 |
| C-H | Cl[C](CCBr)c1ccc(Cl)cc1 + [H] | 363.3 |
| C-C | Cl[CH]c1ccc(Cl)cc1 + [CH2]CBr | 315.0 |
| C-Cl | Clc1ccc([CH]CCBr)cc1 + [Cl] | 304.9 |
| C-Br | [CH2]CC(Cl)c1ccc(Cl)cc1 + [Br] | 300.3 |